Computed bonds broken and formed (isolated molecules, 298.15 K, bond dissociation enthalpies in kcal/mol, from a machine-learned potential, ±0.5 kcal/mol)

CCc1cc(F)on1 + O → CO + Cc1cc(F)on1
Broken: C-C in CCc1cc(F)on1 81.4, O-H in O 118.6
Formed: C-O in CO 91.8, C-H in Cc1cc(F)on1 93.8
ΔH = 200.0 - 185.6 = 14.4 kcal/mol

N#CCC=CC(=O)O + CCl → COC(=O)C=CCC#N + Cl
Broken: O-H in N#CCC=CC(=O)O 110.5, C-Cl in CCl 83.6
Formed: O-C in COC(=O)C=CCC#N 88.9, H-Cl in Cl 103.0
ΔH = 194.1 - 191.9 = 2.2 kcal/mol

O=CC(=O)C1CCC1 + Cl → O=C(Cl)C(=O)C1CCC1 + [H][H]
Broken: C-H in O=CC(=O)C1CCC1 88.1, Cl-H in Cl 103.0
Formed: C-Cl in O=C(Cl)C(=O)C1CCC1 80.3, H-H in [H][H] 104.1
ΔH = 191.1 - 184.4 = 6.7 kcal/mol